Tautomeric equilibria (calculated, gas phase, 298.15 K, ±0.3 to 1 kcal/mol):

tautomer A                                     tautomer B                                     ΔH (A to B) (kcal/mol)  ΔG (A to B) (kcal/mol)
CC(C)=C1N=C(O)CN1                              CC(C)c1nc(O)c[nH]1                             -13.8                   -13.6
CC(C)C1=NC(=O)CN1                              CC(C)c1nc(O)c[nH]1                             1.6                     2.0
CC(C)C1=NCC(O)=N1                              CC(C)c1nc(O)c[nH]1                             -4.8                    -5.0
CC(C)=C1NCC(=O)N1                              CC(C)c1nc(O)c[nH]1                             -4.0                    -3.3
C=C(O)c1cc(C2CC2)ccn1                          CC(=O)c1cc(C2CC2)ccn1                          -8.5                    -9.2
C=C(O)c1ccc2cccc(Cl)c2c1                       CC(=O)c1ccc2cccc(Cl)c2c1                       -12.8                   -13.1
COc1ccc2[nH]c(CO)nc2c1                         COc1ccc2nc(CO)[nH]c2c1                         0.0                     0.0
NC(=S)C=C(N)O                                  N=C(S)CC(N)=O                                  3.6                     2.8
N=C(O)C=C(N)S                                  N=C(S)CC(N)=O                                  -12.4                   -13.0
N=C(O)CC(=N)S                                  N=C(S)CC(N)=O                                  -13.4                   -13.6
N=C(O)CC(N)=S                                  N=C(S)CC(N)=O                                  -3.6                    -4.3
C=C(O)N(C(O)=CC(=O)O)c1ccc2nc[nH]c2c1C(F)(F)F  CC(=O)N(C(=O)CC(=O)O)c1ccc2[nH]cnc2c1C(F)(F)F  -23.8                   -24.4
CC(=O)N(C(O)=CC(=O)O)c1ccc2[nH]cnc2c1C(F)(F)F  CC(=O)N(C(=O)CC(=O)O)c1ccc2[nH]cnc2c1C(F)(F)F  -6.5                    -7.0
CC(=O)N(C(=O)C=C(O)O)c1ccc2nc[nH]c2c1C(F)(F)F  CC(=O)N(C(=O)CC(=O)O)c1ccc2[nH]cnc2c1C(F)(F)F  -4.8                    -5.5
C=C(O)N(C(O)=CC(=O)O)c1ccc2[nH]cnc2c1C(F)(F)F  CC(=O)N(C(=O)CC(=O)O)c1ccc2[nH]cnc2c1C(F)(F)F  -27.0                   -28.0
OC(COC(F)(F)F)=C1CCCS1                         O=C(COC(F)(F)F)C1CCCS1                         -6.5                    -6.8
OC(=COC(F)(F)F)C1CCCS1                         O=C(COC(F)(F)F)C1CCCS1                         -8.4                    -8.4
C=C(O)Oc1cccc(C=CC=C(N)O)c1                    CC(=O)Oc1cccc(C=CCC(N)=O)c1                    -44.6                   -44.2
CC(=O)Oc1cccc(C=CCC(=N)O)c1                    CC(=O)Oc1cccc(C=CCC(N)=O)c1                    -13.4                   -12.6
C=C(O)Oc1cccc(C=CCC(=N)O)c1                    CC(=O)Oc1cccc(C=CCC(N)=O)c1                    -37.5                   -37.3
CC(=O)Oc1cccc(C=CC=C(N)O)c1                    CC(=O)Oc1cccc(C=CCC(N)=O)c1                    -19.2                   -18.4
OC(O)=C1NC1CF                                  O=C(O)C1NC1CF                                  -40.8                   -39.7
CC(CCF)OC(O)=Cc1ccco1                          CC(CCF)OC(=O)Cc1ccco1                          -18.3                   -18.5
CS(=O)(=O)CC=CC(O)=CC(F)(F)F                   CS(=O)(=O)CC=CC(=O)CC(F)(F)F                   -6.6                    -6.7